## Calculated isomers (gas phase, 298.15 K)

### C4H3FN4O3 (±0.2 kcal/mol)

isomer	enthalpy above the lowest of these (kcal/mol)
O=C(F)c1nn[nH]c1O/C=N/O	0.0
O=C(F)c1nn[nH]c1O/C=N\O	1.2

### C9H9NO4 (±0.2 kcal/mol)

isomer	enthalpy above the lowest of these (kcal/mol)
CO[C@H]1O[C@@H]1c1ccc([N+](=O)[O-])cc1	0.0
CO[C@H]1O[C@H]1c1ccc([N+](=O)[O-])cc1	0.6

### C8H14O3 (±0.2 kcal/mol)

isomer	enthalpy above the lowest of these (kcal/mol)
COC(=O)[C@H]1CCC[C@@H](C)O1	0.0
COC(=O)[C@H]1CCC[C@H](C)O1	3.0

### C8H15NO2S (±0.2 kcal/mol)

isomer	enthalpy above the lowest of these (kcal/mol)
CN(C)[C@H]1CCSC[C@@H]1C(=O)O	0.0
CN(C)[C@H]1CCSC[C@H]1C(=O)O	2.2

### C7H13NO3 (±0.2 kcal/mol)

isomer	enthalpy above the lowest of these (kcal/mol)
COCC/C(CC(C)=O)=N/O	0.0
COCC/C(CC(C)=O)=N\O	0.8

### C8H14O (±0.19 kcal/mol)

isomer	enthalpy above the lowest of these (kcal/mol)
C1C[C@H]2CCOC[C@H]2C1	0.0
C1C[C@H]2CCOC[C@@H]2C1	6.3

### C5H13NOSi (±0.18 kcal/mol)

isomer	enthalpy above the lowest of these (kcal/mol)
CC(C)C/C([SiH3])=N/O	0.0
CC(C)C/C([SiH3])=N\O	0.9

### C5H11NO3 (±0.4 kcal/mol)

isomer	enthalpy above the lowest of these (kcal/mol)
NCC[C@H](O)CC(=O)O	0.0
COC/C(=N\CO)OC	46.8
CCC[C@H](O)C[N+](=O)[O-]	73.3